Computed enthalpies of homolysis (isolated molecules, 298.15 K, ±0.5 kcal/mol)

C=NCc1cccs1

| bond | radicals formed | enthalpy of homolysis (kcal/mol) |
| --- | --- | --- |
| C-H | C=NCc1cc[c]s1 + hydrogen atom, [H] | 117.5 |
| C-H | C=NCc1[c]ccs1 + hydrogen atom, [H] | 115.4 |
| C-H | C=NCc1c[c]cs1 + hydrogen atom, [H] | 115.3 |
| C-H | [CH]=NCc1cccs1 + hydrogen atom, [H] | 97.5 |
| C-C | [CH2]N=C + [c]1cccs1 | 94.6 |
| C-H | C=N[CH]c1cccs1 + hydrogen atom, [H] | 75.9 |
| C-N | C=[N] + [CH2]c1cccs1 | 57.5 |

C=NCc1ccncc1

| bond | radicals formed | enthalpy of homolysis (kcal/mol) |
| --- | --- | --- |
| C-H | C=NCc1[c]cncc1 + hydrogen atom, [H] | 113.1 |
| C-H | C=NCc1c[c]ncc1 + hydrogen atom, [H] | 107.2 |
| C-H | [CH]=NCc1ccncc1 + hydrogen atom, [H] | 97.9 |
| C-C | [CH2]N=C + [c]1ccncc1 | 89.6 |
| C-H | C=N[CH]c1ccncc1 + hydrogen atom, [H] | 77.9 |
| C-N | C=[N] + [CH2]c1ccncc1 | 61.3 |

CC#CC=NCC(C)=O

| bond | radicals formed | enthalpy of homolysis (kcal/mol) |
| --- | --- | --- |
| C-C | methyl radical, [CH3] + [C]#CC=NCC(C)=O | 127.0 |
| C-C | [C]#CC + [CH]=NCC(C)=O | 124.9 |
| C-H | [CH2]C(=O)CN=CC#CC + hydrogen atom, [H] | 95.8 |
| C-H | CC#C[C]=NCC(C)=O + hydrogen atom, [H] | 94.3 |
| C-H | [CH2]C#CC=NCC(C)=O + hydrogen atom, [H] | 89.1 |
| C-C | CC#CC=NC[C]=O + methyl radical, [CH3] | 84.7 |
| C-H | CC#CC=N[CH]C(C)=O + hydrogen atom, [H] | 77.9 |
| C-N | CC#CC=[N] + [CH2]C(C)=O | 70.8 |
| C-C | [CH2]N=CC#CC + acetyl radical, C[C]=O | 66.7 |